## Isomers (computed, isolated molecules, 298.15 K)

### C20H23NS (±0.014 eV)

isomer	ΔH relative to the lowest isomer listed (eV)
C=C(/C=C\c1cccnc1C(C)(C)C)c1cccc(SC)c1	0.050
C=C(/C=C/c1cccnc1C(C)(C)C)c1cccc(SC)c1	0.000

### C9H16N2O3 (±0.01 eV)

isomer	ΔH relative to the lowest isomer listed (eV)
CC[C@]1(C(N)=O)CCC[C@@H]([N+](=O)[O-])C1	0.084
CC[C@]1(C(N)=O)CCC[C@H]([N+](=O)[O-])C1	0.000

### C11H14N2O4 (±0.012 eV)

isomer	ΔH relative to the lowest isomer listed (eV)
CO[C@]12CCCC[C@@H]1c1onc(C(=O)O)c1N2	0.184
CO[C@]12CCCC[C@H]1c1onc(C(=O)O)c1N2	0.000

### C11H10N6O5S2 (±0.015 eV)

isomer	ΔH relative to the lowest isomer listed (eV)
CC(=O)N(C(=O)c1nnns1)c1cc(S(C)(=O)=O)ncc1/C=N\O	0.160
CC(=O)N(C(=O)c1nnns1)c1cc(S(C)(=O)=O)ncc1/C=N/O	0.000

### C17H12N6 (±0.014 eV)

isomer	ΔH relative to the lowest isomer listed (eV)
Cc1cccc2cncc(/C=C\c3nncc4ncnnc34)c12	0.096
Cc1cccc2cncc(/C=C/c3nncc4ncnnc34)c12	0.000

### C7H10N2O4 (±0.01 eV)

isomer	ΔH relative to the lowest isomer listed (eV)
CN(C)[C@H]1C(=O)NC(=O)[C@H]1C(=O)O	0.092
CN(C)[C@H]1C(=O)NC(=O)[C@@H]1C(=O)O	0.000

### C15H9F3N2OS (±0.014 eV)

isomer	ΔH relative to the lowest isomer listed (eV)
FC(F)(F)Oc1snnc1/C=C\c1cccc2ccccc12	0.064
FC(F)(F)Oc1snnc1/C=C/c1cccc2ccccc12	0.000

### C7H14ClNO2 (±0.02 eV)

isomer	ΔH relative to the lowest isomer listed (eV)
CN(C)CC(=O)C[C@H](O)CCl	1.115
CN(C)CC[C@H](Cl)CC(=O)O	0.266
CC(=O)N[C@H](Cl)CCCCO	0.007
CC(C)(C)COC(=O)[C@H](N)Cl	0.000